# Reaction energies, computed (isolated molecules, 298.15 K, ±0.04 eV)

reaction	type	heat of reaction (eV)	Gibbs energy of reaction (eV)
CC(=O)Nc1nccc(C(F)(F)F)n1 + chlorine (ClCl) -> O=C(CCl)Nc1nccc(C(F)(F)F)n1 + hydrogen chloride (Cl)	chlorination of a saturated carbon	-1.038	-0.992
CC(=O)Nc1nccc(C(F)(F)F)n1 + nitric acid (O[N+](=O)[O-]) -> CC(=O)Nc1nc([N+](=O)[O-])cc(C(F)(F)F)n1 + water (O)	nitration of the aromatic ring with nitric acid	-1.063	-1.004
CC(=O)Nc1nccc(C(F)(F)F)n1 + chlorine (ClCl) -> CC(=O)Nc1ncc(Cl)c(C(F)(F)F)n1 + hydrogen chloride (Cl)	chlorination of the aromatic ring	-1.034	-1.005
CC(=O)Nc1nccc(C(F)(F)F)n1 + chlorine (ClCl) -> CC(=O)Nc1nc(Cl)cc(C(F)(F)F)n1 + hydrogen chloride (Cl)	chlorination of the aromatic ring	-1.277	-1.255
CC(=O)Nc1nccc(C(F)(F)F)n1 + water (O) -> acetic acid (CC(=O)O) + Nc1nccc(C(F)(F)F)n1	hydrolysis of the C(=O)-N bond	-0.177	-0.268
CC(=O)Nc1nccc(C(F)(F)F)n1 + nitric acid (O[N+](=O)[O-]) -> CC(=O)Nc1ncc([N+](=O)[O-])c(C(F)(F)F)n1 + water (O)	nitration of the aromatic ring with nitric acid	-0.823	-0.745